**Bond strengths of N#Cc1ccc(C(=S)Cc2ccncc2)cc1 (computed, gas phase, 298.15 K, from a machine-learned potential, ±0.6 kcal/mol)**

bond: radicals formed | bond dissociation enthalpy (kcal/mol)
C-C: [C]#N + S=C(Cc1ccncc1)c1cc[c]cc1 | 132.8
C-H: N#Cc1[c]cc(C(=S)Cc2ccncc2)cc1 + [H] | 114.6
C-H: N#Cc1ccc(C(=S)Cc2[c]cncc2)cc1 + [H] | 113.0
C-H: N#Cc1c[c]c(C(=S)Cc2ccncc2)cc1 + [H] | 111.6
C-H: N#Cc1ccc(C(=S)Cc2c[c]ncc2)cc1 + [H] | 107.4
C-C: N#Cc1cc[c]cc1 + S=[C]Cc1ccncc1 | 99.8
C-C: [CH2]C(=S)c1ccc(C#N)cc1 + [c]1ccncc1 | 84.3
C-H: N#Cc1ccc(C(=S)[CH]c2ccncc2)cc1 + [H] | 79.0
C-C: N#Cc1ccc([C]=S)cc1 + [CH2]c1ccncc1 | 69.5